## Bonds broken and formed (calculated, gas phase, 298.15 K, bond dissociation enthalpies in kcal/mol, machine-learned potential, ±0.6 kcal/mol)

O=C(CO)C(O)c1ccc(Cl)cc1 + chlorine, ClCl → O=C(C(O)Cl)C(O)c1ccc(Cl)cc1 + hydrogen chloride, Cl: ΔH -31.2 kcal/mol
  broken: C-H in O=C(CO)C(O)c1ccc(Cl)cc1 80.4, Cl-Cl in chlorine, ClCl 57.8
  formed: C-Cl in O=C(C(O)Cl)C(O)c1ccc(Cl)cc1 66.4, H-Cl in hydrogen chloride, Cl 103.0